Geometry (calculated, isolated molecules, Å, at the energy minimum):

38
C12H18BrClFN3OS
C -2.3322 -1.5389 1.2178
C 1.0832 -0.3285 -0.8279
N -0.9131 -1.2961 -1.6043
H 2.4809 1.1439 -0.3488
C -0.0705 -2.2991 -0.9929
H -2.8175 -0.7180 -2.1367
H -2.6359 -2.5846 1.1312
O -0.2471 1.0795 1.1930
H -0.2370 3.7821 1.3570
H -0.8350 0.7738 -1.2275
F 1.4194 4.9533 1.5900
H 2.6383 -2.5860 -0.6492
H 1.8507 3.3557 3.5985
H -2.7652 -1.1428 2.1350
H 0.3150 2.3584 3.3637
H -2.4609 0.2984 0.1244
H 1.7681 -3.1631 0.7893
N 1.6566 0.6907 0.0070
H -2.6932 -2.3171 -1.4452
H 2.6395 2.6883 1.3406
S 2.0664 -0.3980 -2.4588
C -2.3456 -1.2878 -1.3338
C 2.0537 -2.2759 0.2286
N 0.8631 -1.5500 -0.1576
C -0.2281 -0.0454 -1.6061
H -3.8928 -0.7020 -0.0095
C 0.9032 1.3757 0.9235
C 0.4774 0.3148 -2.9501
Cl -0.2278 -0.3675 -4.4014
C 0.7686 3.7663 1.7476
H -1.2496 -1.4893 1.3200
H 2.6713 -1.6467 0.8651
C -2.8002 -0.7327 0.0145
C 1.5941 2.5265 1.5582
Br 0.5662 2.2635 -3.1423
H 0.4861 -2.8649 -1.7559
C 1.1021 2.9573 2.9322
H -0.6521 -2.9939 -0.3888

Structure: CCCN1CN(C)[C@@]2(NC(=O)[C@@H]3C[C@H]3F)S[C@](Cl)(Br)[C@@H]12

18
C6H10N2
C 2.0616 0.8232 -0.0114
C -1.1153 -0.5620 -0.6069
H 2.2239 0.6312 1.0564
H -1.1447 -0.2775 -1.6522
H -2.9623 -1.6460 -0.4850
C 1.3767 -0.3894 -0.6333
C -2.3862 -1.1265 1.4444
H 1.2391 -0.2091 -1.6999
H 2.0297 -1.2570 -0.5164
H 0.3691 1.9465 0.1637
H 1.7264 2.8370 0.1253
H 0.0770 -0.9499 1.0643
N 1.2770 2.0255 -0.2760
C 0.0575 -0.6694 0.0146
N -2.3023 -1.3666 2.5717
H 3.0415 0.9518 -0.4703
C -2.4618 -0.8166 0.0178
H -3.1067 0.0548 -0.1066

Structure: N#CC/C=C/CCN

18
C6H10N2
C 0.8463 -2.3676 1.0107
H 2.4979 -1.1073 1.0000
C 0.6717 0.4125 -1.1690
N 0.3682 -3.4049 1.1892
H 0.5060 1.5726 0.6316
C 1.2673 -0.6913 -0.7125
H -1.8735 2.1126 0.3904
H -1.9500 1.2306 -1.1317
C 0.0405 1.4990 -0.3507
H 0.1889 2.4551 -0.8544
H 0.6058 0.5249 -2.2456
N -1.6685 0.0657 0.6515
H 0.9553 -0.3335 1.3915
C 1.4396 -1.0556 0.7389
H 1.6603 -1.4072 -1.4236
H -2.6377 -0.0074 0.9282
C -1.4559 1.2659 -0.1537
H -1.4623 -0.7640 0.1092

Structure: N#CC/C=C\CCN

28
C11H8N4O4S
C 3.8191 1.0846 0.6912
N -3.2439 2.5752 -1.7374
C 0.1115 -2.1494 3.1419
H 3.0362 1.3092 1.4336
C -2.5153 1.8471 -2.5611
C -2.0807 1.0003 -0.7204
O 0.0086 -1.0795 2.3126
N -2.4981 2.2763 -5.1111
C -0.2228 -3.2936 2.4968
C 0.7004 0.2808 -0.1490
H -0.7418 -1.1074 -0.9199
H 2.8009 1.5121 -1.1476
N -1.7744 0.8525 -1.9861
O 0.6908 1.4775 -0.0413
N -2.9475 2.0085 -0.5431
H -0.8800 -3.5419 0.3529
C -0.5615 -0.5803 0.0180
H -3.3361 2.3633 0.3116
O 4.9901 1.1537 0.9643
H 0.4263 -1.9341 4.1457
S 2.1379 -0.6819 -0.5196
C 3.3171 0.6779 -0.6730
O -1.6687 0.2763 0.3129
C -0.4084 -1.5616 1.1106
H -0.2280 -4.2834 2.9153
C -0.5637 -2.9083 1.1625
H 4.1427 0.3344 -1.2905
C -2.5108 2.0921 -3.9697

Structure: N#Cc1n[nH]c(O[C@@H](C(=O)SCC=O)c2ccco2)n1

21
C5H14OSi
C 0.6912 0.9216 -0.6452
C 0.6010 0.4793 0.8217
H -3.8316 -1.3486 0.2920
H 1.5462 0.2605 -2.5198
H -0.3245 0.9813 -1.0456
H -2.6628 -2.6760 0.1904
H 1.3894 2.6351 -1.7811
C 1.3233 2.3051 -0.7439
H 2.3341 2.2903 -0.3309
H 1.0195 -1.0651 -1.4846
Si -0.3845 -1.0568 1.1627
O -1.8979 -0.7878 0.5903
H 0.7450 3.0431 -0.1884
H -3.1037 -1.9972 1.7707
H 0.1456 1.2780 1.4160
H 2.4951 -0.1799 -1.0998
H 1.6112 0.3430 1.2251
H -0.4342 -1.3268 2.6195
C -2.9205 -1.7572 0.7211
H 0.1796 -2.2651 0.5152
C 1.4784 -0.0770 -1.4855

Structure: CO[SiH2]CC(C)C